Effects of one substituent (calculated, gas phase, 298.15 K, ±0.03 eV)

Bond dissociation enthalpy:

substituent: molecule | product | bond dissociation enthalpy (eV)
vinyl: C=CCC(=O)c1cccc(C(C)C)c1 | [CH2]C=C + CC(C)c1cccc([C]=O)c1 | 2.989
ethynyl: C#CCC(=O)c1cccc(C(C)C)c1 | C#C[CH2] + CC(C)c1cccc([C]=O)c1 | 3.102
phenyl: CC(C)c1cccc(C(=O)Cc2ccccc2)c1 | CC(C)c1cccc([C]=O)c1 + [CH2]c1ccccc1 | 3.134
dimethylamino: CC(C)c1cccc(C(=O)CN(C)C)c1 | CC(C)c1cccc([C]=O)c1 + [CH2]N(C)C | 3.239
cyano: CC(C)c1cccc(C(=O)CC#N)c1 | CC(C)c1cccc([C]=O)c1 + [CH2]C#N | 3.247
formyl: CC(C)c1cccc(C(=O)CC=O)c1 | CC(C)c1cccc([C]=O)c1 + [CH2]C=O | 3.295
methylthio: CSCC(=O)c1cccc(C(C)C)c1 | [CH2]SC + CC(C)c1cccc([C]=O)c1 | 3.317
mercapto: CC(C)c1cccc(C(=O)CS)c1 | CC(C)c1cccc([C]=O)c1 + [CH2]S | 3.329
amino: CC(C)c1cccc(C(=O)CN)c1 | CC(C)c1cccc([C]=O)c1 + [CH2]N | 3.357
acetyl: CC(=O)CC(=O)c1cccc(C(C)C)c1 | [CH2]C(C)=O + CC(C)c1cccc([C]=O)c1 | 3.397
methoxy: COCC(=O)c1cccc(C(C)C)c1 | [CH2]OC + CC(C)c1cccc([C]=O)c1 | 3.399
carboxy: CC(C)c1cccc(C(=O)CC(=O)O)c1 | CC(C)c1cccc([C]=O)c1 + [CH2]C(=O)O | 3.421
methoxycarbonyl: COC(=O)CC(=O)c1cccc(C(C)C)c1 | [CH2]C(=O)OC + CC(C)c1cccc([C]=O)c1 | 3.438
chloro: CC(C)c1cccc(C(=O)CCl)c1 | CC(C)c1cccc([C]=O)c1 + [CH2]Cl | 3.445
acetamido: CC(=O)NCC(=O)c1cccc(C(C)C)c1 | [CH2]NC(C)=O + CC(C)c1cccc([C]=O)c1 | 3.450
nitro: CC(C)c1cccc(C(=O)C[N+](=O)[O-])c1 | CC(C)c1cccc([C]=O)c1 + [CH2][N+](=O)[O-] | 3.482
cyclopropyl: CC(C)c1cccc(C(=O)CC2CC2)c1 | CC(C)c1cccc([C]=O)c1 + [CH2]C1CC1 | 3.509
bromo: CC(C)c1cccc(C(=O)CBr)c1 | CC(C)c1cccc([C]=O)c1 + [CH2]Br | 3.530
fluoro: CC(C)c1cccc(C(=O)CF)c1 | CC(C)c1cccc([C]=O)c1 + [CH2]F | 3.538
acetoxy: CC(=O)OCC(=O)c1cccc(C(C)C)c1 | [CH2]OC(C)=O + CC(C)c1cccc([C]=O)c1 | 3.549
carbamoyl: CC(C)c1cccc(C(=O)CC(N)=O)c1 | CC(C)c1cccc([C]=O)c1 + [CH2]C(N)=O | 3.556
hydroxy: CC(C)c1cccc(C(=O)CO)c1 | CC(C)c1cccc([C]=O)c1 + [CH2]O | 3.597
trifluoromethyl: CC(C)c1cccc(C(=O)CC(F)(F)F)c1 | CC(C)c1cccc([C]=O)c1 + [CH2]C(F)(F)F | 3.614
tert-butyl: CC(C)c1cccc(C(=O)CC(C)(C)C)c1 | CC(C)c1cccc([C]=O)c1 + [CH2]C(C)(C)C | 3.625
methyl: CCC(=O)c1cccc(C(C)C)c1 | [CH2]C + CC(C)c1cccc([C]=O)c1 | 3.643
ethyl: CCCC(=O)c1cccc(C(C)C)c1 | [CH2]CC + CC(C)c1cccc([C]=O)c1 | 3.652
isopropyl: CC(C)CC(=O)c1cccc(C(C)C)c1 | [CH2]C(C)C + CC(C)c1cccc([C]=O)c1 | 3.660
H: CC(=O)c1cccc(C(C)C)c1 | [CH3] + CC(C)c1cccc([C]=O)c1 | 3.680
aminomethyl: CC(C)c1cccc(C(=O)CCN)c1 | CC(C)c1cccc([C]=O)c1 + [CH2]CN | 3.724
methylsulfonyl: CC(C)c1cccc(C(=O)CS(C)(=O)=O)c1 | CC(C)c1cccc([C]=O)c1 + [CH2]S(C)(=O)=O | 3.734
hydroxymethyl: CC(C)c1cccc(C(=O)CCO)c1 | CC(C)c1cccc([C]=O)c1 + [CH2]CO | 3.764

fluoro: OCc1ccc(F)cc1 | OCc1[c]cc(F)cc1 + [H] | 4.862
ethynyl: C#Cc1ccc(CO)cc1 | C#Cc1c[c]c(CO)cc1 + [H] | 4.864
chloro: OCc1ccc(Cl)cc1 | OCc1[c]cc(Cl)cc1 + [H] | 4.865
dimethylamino: CN(C)c1ccc(CO)cc1 | CN(C)c1c[c]c(CO)cc1 + [H] | 4.867
benzyl: OCc1ccc(Cc2ccccc2)cc1 | OCc1[c]cc(Cc2ccccc2)cc1 + [H] | 4.877
aminomethyl: NCc1ccc(CO)cc1 | NCc1c[c]c(CO)cc1 + [H] | 4.878
ethyl: CCc1ccc(CO)cc1 | CCc1c[c]c(CO)cc1 + [H] | 4.880
methoxy: COc1ccc(CO)cc1 | COc1c[c]c(CO)cc1 + [H] | 4.882
isopropyl: CC(C)c1ccc(CO)cc1 | CC(C)c1c[c]c(CO)cc1 + [H] | 4.882
methylthio: CSc1ccc(CO)cc1 | CSc1c[c]c(CO)cc1 + [H] | 4.883
amino: Nc1ccc(CO)cc1 | Nc1c[c]c(CO)cc1 + [H] | 4.883
phenyl: OCc1ccc(-c2ccccc2)cc1 | OCc1[c]cc(-c2ccccc2)cc1 + [H] | 4.883
H: benzyl alcohol (OCc1ccccc1) | OCc1[c]cccc1 + [H] | 4.885
methyl: Cc1ccc(CO)cc1 | Cc1c[c]c(CO)cc1 + [H] | 4.885
acetamido: CC(=O)Nc1ccc(CO)cc1 | CC(=O)Nc1c[c]c(CO)cc1 + [H] | 4.886
hydroxy: OCc1ccc(O)cc1 | OCc1[c]cc(O)cc1 + [H] | 4.888
formyl: O=Cc1ccc(CO)cc1 | O=Cc1c[c]c(CO)cc1 + [H] | 4.889
bromo: OCc1ccc(Br)cc1 | OCc1[c]cc(Br)cc1 + [H] | 4.890
carbamoyl: NC(=O)c1ccc(CO)cc1 | NC(=O)c1c[c]c(CO)cc1 + [H] | 4.891
4-pyridyl: OCc1ccc(-c2ccncc2)cc1 | OCc1[c]cc(-c2ccncc2)cc1 + [H] | 4.891
trifluoromethyl: OCc1ccc(C(F)(F)F)cc1 | OCc1[c]cc(C(F)(F)F)cc1 + [H] | 4.892
acetyl: CC(=O)c1ccc(CO)cc1 | CC(=O)c1c[c]c(CO)cc1 + [H] | 4.893
acetoxy: CC(=O)Oc1ccc(CO)cc1 | CC(=O)Oc1c[c]c(CO)cc1 + [H] | 4.896
methoxycarbonyl: COC(=O)c1ccc(CO)cc1 | COC(=O)c1c[c]c(CO)cc1 + [H] | 4.897
4-nitrophenyl: O=[N+]([O-])c1ccc(-c2ccc(CO)cc2)cc1 | O=[N+]([O-])c1ccc(-c2c[c]c(CO)cc2)cc1 + [H] | 4.898
tert-butyl: CC(C)(C)c1ccc(CO)cc1 | CC(C)(C)c1c[c]c(CO)cc1 + [H] | 4.899
carboxy: O=C(O)c1ccc(CO)cc1 | O=C(O)c1c[c]c(CO)cc1 + [H] | 4.900
cyano: N#Cc1ccc(CO)cc1 | N#Cc1c[c]c(CO)cc1 + [H] | 4.904
cyclopropyl: OCc1ccc(C2CC2)cc1 | OCc1[c]cc(C2CC2)cc1 + [H] | 4.906
hydroxymethyl: OCc1ccc(CO)cc1 | OCc1[c]cc(CO)cc1 + [H] | 4.910
methylsulfonyl: CS(=O)(=O)c1ccc(CO)cc1 | CS(=O)(=O)c1c[c]c(CO)cc1 + [H] | 4.911
mercapto: OCc1ccc(S)cc1 | OCc1[c]cc(S)cc1 + [H] | 4.912
vinyl: C=Cc1ccc(CO)cc1 | C=Cc1c[c]c(CO)cc1 + [H] | 4.917
nitro: O=[N+]([O-])c1ccc(CO)cc1 | O=[N+]([O-])c1c[c]c(CO)cc1 + [H] | 4.917

Deprotonation enthalpy:

substituent: molecule | product | deprotonation enthalpy (eV)
trifluoromethoxy: CS(=O)CSC(=O)COC(F)(F)F | CS(=O)[CH-]SC(=O)COC(F)(F)F | 15.274
phenyl: CS(=O)CSC(=O)Cc1ccccc1 | CS(=O)[CH-]SC(=O)Cc1ccccc1 | 15.389
methoxycarbonyl: COC(=O)CC(=O)SCS(C)=O | COC(=O)CC(=O)S[CH-]S(C)=O | 15.404
aminomethyl: CS(=O)CSC(=O)CCN | CS(=O)[CH-]SC(=O)CCN | 15.439
amino: CS(=O)CSC(=O)CN | CS(=O)[CH-]SC(=O)CN | 15.440
4-aminophenyl: CS(=O)CSC(=O)Cc1ccc(N)cc1 | CS(=O)[CH-]SC(=O)Cc1ccc(N)cc1 | 15.456
tert-butyl: CS(=O)CSC(=O)CC(C)(C)C | CS(=O)[CH-]SC(=O)CC(C)(C)C | 15.520
cyclobutyl: CS(=O)CSC(=O)CC1CCC1 | CS(=O)[CH-]SC(=O)CC1CCC1 | 15.521
trimethylsilyl: CS(=O)CSC(=O)C[Si](C)(C)C | CS(=O)[CH-]SC(=O)C[Si](C)(C)C | 15.545
H: CC(=O)SCS(C)=O | CC(=O)S[CH-]S(C)=O | 15.551
benzyl: CS(=O)CSC(=O)CCc1ccccc1 | CS(=O)[CH-]SC(=O)CCc1ccccc1 | 15.553